Relaxed molecules: calculated positions (Å); atoms in the order of the SMILES, hydrogens last

atom x y z
C1 0.843 -5.267 1.520
O2 -0.410 -4.620 1.415
C3 -0.413 -3.364 0.894
C4 0.724 -2.684 0.470
C5 0.603 -1.394 -0.045
C6 -0.635 -0.774 -0.143
C7 -0.783 0.586 -0.714
C8 -0.328 0.934 -2.097
N9 0.418 1.380 -0.932
C10 0.399 2.736 -0.583
C11 0.699 3.731 -1.508
C12 0.726 5.052 -1.079
N13 0.478 5.442 0.173
C14 0.195 4.472 1.049
C15 0.143 3.124 0.732
C16 -1.767 -1.469 0.293
C17 -1.662 -2.749 0.806
H18 1.519 -4.714 2.174
H19 1.307 -5.391 0.540
H20 0.641 -6.242 1.950
H21 1.702 -3.134 0.540
H22 1.486 -0.855 -0.360
H23 -1.651 1.141 -0.371
H24 0.158 0.172 -2.690
H25 -0.896 1.679 -2.640
H26 0.914 3.482 -2.538
H27 0.954 5.841 -1.785
H28 -0.005 4.794 2.063
H29 -0.087 2.385 1.487
H30 -2.740 -0.998 0.232
H31 -2.533 -3.290 1.149

SMILES: COc1ccc([C@@H]2CN2c2ccncc2)cc1

atom x y z
O1 3.348 -0.785 -2.525
C2 2.271 -0.276 -2.346
C3 1.161 -0.936 -1.563
N4 0.335 0.073 -0.931
C5 0.098 -0.069 0.305
C6 -0.732 0.933 1.039
C7 -1.857 0.278 1.796
O8 -2.066 -0.905 1.852
O9 -2.619 1.190 2.427
H10 2.020 0.713 -2.766
H11 0.543 -1.469 -2.292
H12 1.588 -1.668 -0.871
H13 0.481 -0.917 0.880
H14 -0.123 1.476 1.766
H15 -1.138 1.666 0.346
H16 -3.311 0.697 2.885

SMILES: O=CC/N=C/CC(=O)O